## Enthalpies of homolysis (calculated, isolated molecules, 298.15 K, ±0.5 kcal/mol)

### O=[N+]([O-])c1cccc(-c2ccccc2)c1

| bond | radicals formed | enthalpy of homolysis (kcal/mol) |
| --- | --- | --- |
| C-C | O=[N+]([O-])c1c[c]ccc1 + phenyl radical, [c]1ccccc1 | 118.8 |
| C-H | O=[N+]([O-])c1[c]ccc(-c2ccccc2)c1 + hydrogen atom, [H] | 115.9 |
| C-H | O=[N+]([O-])c1[c]c(-c2ccccc2)ccc1 + hydrogen atom, [H] | 115.3 |
| C-H | O=[N+]([O-])c1c[c]cc(-c2ccccc2)c1 + hydrogen atom, [H] | 113.4 |
| C-H | O=[N+]([O-])c1cccc(-c2cc[c]cc2)c1 + hydrogen atom, [H] | 113.2 |
| C-H | O=[N+]([O-])c1cc[c]c(-c2ccccc2)c1 + hydrogen atom, [H] | 113.1 |
| C-H | O=[N+]([O-])c1cccc(-c2c[c]ccc2)c1 + hydrogen atom, [H] | 112.9 |
| C-H | O=[N+]([O-])c1cccc(-c2[c]cccc2)c1 + hydrogen atom, [H] | 112.8 |
| C-N | O=[N+][O-] + [c]1cccc(-c2ccccc2)c1 | 73.6 |

### OCCC#Cc1c[nH]c(O)n1

| bond | radicals formed | enthalpy of homolysis (kcal/mol) |
| --- | --- | --- |
| C-C | [C]#CCCO + Oc1n[c]c[nH]1 | 145.1 |
| C-H | OCCC#Cc1[c][nH]c(O)n1 + hydrogen atom, [H] | 121.5 |
| C-C | [CH2]CO + [C]#Cc1c[nH]c(O)n1 | 120.1 |
| C-O | OCCC#Cc1c[nH][c]n1 + hydroxyl radical, [OH] | 119.6 |
| O-H | [O]CCC#Cc1c[nH]c(O)n1 + hydrogen atom, [H] | 106.1 |
| C-O | hydroxyl radical, [OH] + [CH2]CC#Cc1c[nH]c(O)n1 | 96.5 |
| C-H | O[CH]CC#Cc1c[nH]c(O)n1 + hydrogen atom, [H] | 95.7 |
| C-H | OC[CH]C#Cc1c[nH]c(O)n1 + hydrogen atom, [H] | 87.4 |
| N-H | OCCC#CC1=C[N]C(O)=N1 + hydrogen atom, [H] | 84.8 |
| O-H | [O]c1nc(C#CCCO)c[nH]1 + hydrogen atom, [H] | 78.4 |
| C-C | [CH2]O + [CH2]C#Cc1c[nH]c(O)n1 | 73.8 |

### CP(C)c1cc(-c2ccco2)[nH]n1

| bond | radicals formed | enthalpy of homolysis (kcal/mol) |
| --- | --- | --- |
| C-C | CP(C)c1c[c][nH]n1 + [c]1ccco1 | 134.5 |
| C-H | CP(C)c1[c]c(-c2ccco2)[nH]n1 + hydrogen atom, [H] | 120.9 |
| C-H | CP(C)c1cc(-c2[c]cco2)[nH]n1 + hydrogen atom, [H] | 120.5 |
| C-H | CP(C)c1cc(-c2cc[c]o2)[nH]n1 + hydrogen atom, [H] | 120.3 |
| C-H | CP(C)c1cc(-c2c[c]co2)[nH]n1 + hydrogen atom, [H] | 120.1 |
| C-H | [CH2]P(C)c1cc(-c2ccco2)[nH]n1 + hydrogen atom, [H] | 98.5 |
| N-H | CP(C)C1=N[N]C(c2ccco2)=C1 + hydrogen atom, [H] | 95.3 |
| C-P | C[P]C + [c]1cc(-c2ccco2)[nH]n1 | 91.3 |
| C-P | methyl radical, [CH3] + C[P]c1cc(-c2ccco2)[nH]n1 | 70.6 |

### O=CC1CCCC1F

| bond | radicals formed | enthalpy of homolysis (kcal/mol) |
| --- | --- | --- |
| C-F | O=CC1[CH]CCC1 + fluorine atom, [F] | 111.9 |
| C-H | O=CC1CCC[C]1F + hydrogen atom, [H] | 97.9 |
| C-H | O=CC1CC[CH]C1F + hydrogen atom, [H] | 97.7 |
| C-H | O=CC1C[CH]CC1F + hydrogen atom, [H] | 97.0 |
| C-H | O=CC1[CH]CCC1F + hydrogen atom, [H] | 96.6 |
| C-H | O=[C]C1CCCC1F + hydrogen atom, [H] | 89.4 |
| C-H | O=C[C]1CCCC1F + hydrogen atom, [H] | 88.4 |
| C-C | formyl radical, [CH]=O + FC1[CH]CCC1 | 80.3 |

### C=CC(C)(C)COC

| bond | radicals formed | enthalpy of homolysis (kcal/mol) |
| --- | --- | --- |
| C-H | [CH]=CC(C)(C)COC + hydrogen atom, [H] | 110.6 |
| C-H | C=[C]C(C)(C)COC + hydrogen atom, [H] | 107.7 |
| C-H | [CH2]C(C)(C=C)COC + hydrogen atom, [H] | 102.4 |
| C-C | vinyl radical, [CH]=C + COC[C](C)C | 98.3 |
| C-H | [CH2]OCC(C)(C)C=C + hydrogen atom, [H] | 96.2 |
| C-H | C=CC(C)(C)[CH]OC + hydrogen atom, [H] | 95.6 |
| C-O | [CH2]C(C)(C)C=C + methoxy radical, C[O] | 86.6 |
| C-O | C=CC(C)(C)C[O] + methyl radical, [CH3] | 83.1 |
| C-C | C=C[C](C)COC + methyl radical, [CH3] | 74.6 |
| C-C | C=C[C](C)C + [CH2]OC | 69.9 |